**Computed tautomeric equilibria (gas phase, 298.15 K, ±0.4 kcal/mol)**

tautomer A: tautomer B | ΔH (A to B) (kcal/mol) | ΔG (A to B) (kcal/mol) | B at equilibrium (%)
C=C(O)c1c(C(=O)O)[nH]c(CCO)c1C=O: CC(=O)c1c(C(=O)O)[nH]c(CCO)c1C=O | -11.7 | -12.1 | >99
CC(O)=C1C(=CO)C(=CCO)N=C1C(=O)O: CC(=O)c1c(C(=O)O)[nH]c(CCO)c1C=O | -31.8 | -33.2 | >99
CC(=O)C1=C(C(=O)O)N=C(CCO)C1=CO: CC(=O)c1c(C(=O)O)[nH]c(CCO)c1C=O | -10.5 | -10.9 | >99
C=C(O)C1=C(C(=O)O)N=C(CCO)C1=CO: CC(=O)c1c(C(=O)O)[nH]c(CCO)c1C=O | -31.3 | -31.7 | >99
C=C(O)CC(=O)NCO: CC(=O)CC(=O)NCO | -10.8 | -11.5 | >99
C=C(O)CC(O)=NCO: CC(=O)CC(=O)NCO | -24.6 | -25.5 | >99
CC(=O)CC(O)=NCO: CC(=O)CC(=O)NCO | -15.6 | -16.0 | >99
NCN1CCC(=CO)C1: NCN1CCC(C=O)C1 | -7.5 | -7.8 | >99
C=C(O)Oc1cc[nH]n1: CC(=O)Oc1ccn[nH]1 | -22.3 | -23.0 | >99
CC(=O)Oc1cc[nH]n1: CC(=O)Oc1ccn[nH]1 | 0.8 | 0.8 | 19